# Calculated isomers (isolated molecules, 298.15 K, machine-learned potential, ±0.19 kcal/mol)

## C8H11N3

isomer	enthalpy above the lowest of these (kcal/mol)
Nc1ccc([C@H]2N[C@@H]2N)cc1	0.4
Nc1ccc([C@H]2N[C@H]2N)cc1	0.0

## C5H9ClO

isomer	enthalpy above the lowest of these (kcal/mol)
O[C@H]1CC[C@H](Cl)C1	0.8
O[C@H]1CC[C@@H](Cl)C1	0.0